## Geometry and vibrations (calculated, gas phase, Å, at the energy minimum)

### CC(C)C/C=C\C(=O)CS, C8H14OS

Frequencies (harmonic, cm-1): 20, 47, 61, 73, 154, 179, 215, 229, 252, 266, 301, 353, 405, 416, 451, 456, 608, 720, 723, 799, 804, 849, 861, 922, 936, 957, 979, 1009, 1019, 1031, 1127, 1148, 1159, 1201, 1233, 1250, 1262, 1291, 1309, 1371, 1380, 1407, 1424, 1456, 1465, 1484, 1494, 1498, 1510, 1516, 1673, 1740, 2702, 3009, 3028, 3030, 3034, 3078, 3102, 3109, 3112, 3114, 3120, 3136, 3154, 3176
Zero-point energy: 127.8 kcal/mol
Entropy at 298.15 K (vibrations below 60 cm^-1 counted as 60): 462.2 J/(mol K)
Rotational constants (GHz): 2.492, 0.472, 0.458

24
CC(C)C/C=C\C(=O)CS C8H14OS
C -1.492 -0.470 -1.262
H 0.455 -1.375 -1.460
H -2.425 0.548 -2.941
C -0.515 -1.613 -1.022
C 0.134 0.678 1.665
H -2.087 -1.161 -3.228
H -2.453 -0.729 -0.805
O 1.911 0.530 0.071
H -0.362 -1.794 0.041
S 2.752 -0.601 3.294
H -1.695 1.633 -0.887
H 2.253 1.679 3.014
C 2.575 0.913 2.309
H -1.910 0.738 1.366
C -0.996 0.836 -0.620
C 1.545 0.698 1.219
H -0.770 0.010 -3.238
H 3.523 1.193 1.862
C -0.944 0.750 0.869
H 3.125 -1.381 2.273
C -1.711 -0.255 -2.754
H -0.019 1.083 -1.030
H -0.882 -2.534 -1.475
H -0.013 0.628 2.736

### CC(C)C/C=C/C(=O)CS(C)(=O)=O, C9H16O3S

Frequencies (harmonic, cm-1): 28, 38, 45, 64, 99, 141, 158, 172, 197, 226, 250, 262, 268, 303, 316, 356, 396, 412, 441, 451, 499, 540, 550, 645, 726, 782, 821, 839, 897, 906, 924, 938, 965, 981, 982, 991, 999, 1068, 1106, 1147, 1167, 1189, 1202, 1236, 1244, 1290, 1308, 1327, 1347, 1359, 1371, 1377, 1384, 1409, 1427, 1450, 1458, 1463, 1481, 1495, 1501, 1512, 1518, 1688, 1717, 3018, 3019, 3026, 3029, 3066, 3070, 3089, 3098, 3103, 3113, 3122, 3155, 3162, 3172, 3176, 3184
Zero-point energy: 152.2 kcal/mol
Entropy at 298.15 K (vibrations below 60 cm^-1 counted as 60): 519.4 J/(mol K)
Rotational constants (GHz): 1.168, 0.366, 0.320

29
CC(C)C/C=C/C(=O)CS(C)(=O)=O C9H16O3S
C -0.030 1.095 -0.519
C -0.933 -1.492 -1.745
C 0.644 -1.006 3.918
H 1.352 1.712 3.178
H -0.156 0.366 -4.569
O 2.963 -0.549 2.829
H 0.985 -0.430 4.774
H -1.589 1.198 -1.964
H -2.012 -1.323 -1.735
C -0.516 0.991 -1.923
C -0.806 1.368 0.537
O 1.088 -1.270 1.370
H -0.751 -2.463 -2.204
C -0.666 -0.406 -3.993
H -1.740 -0.233 -4.075
C -0.351 1.365 1.930
H 1.022 0.877 -0.369
H -1.867 1.550 0.416
H 0.844 -0.561 -2.485
H -0.013 1.749 -2.531
H 1.796 1.524 1.466
C 1.124 1.188 2.253
H 0.861 -2.063 4.056
S 1.569 -0.524 2.498
H -0.413 -0.846 3.733
H -0.448 -1.370 -4.451
H -0.583 -1.533 -0.714
C -0.236 -0.390 -2.533
O -1.138 1.477 2.854